Distorted molecules, calculated positions (Å) and forces (eV/Å, ±0.009). Atoms in the order of the SMILES, hydrogens last

## C=CC[C@H](C)c1ccccc1

Energy above the relaxed shape: 1.645 eV

25
positions, forces
C -0.955 -3.478 0.061 2.154 2.829 0.548
C -0.657 -2.183 0.368 -4.234 -1.066 0.102
C 0.629 -1.604 0.607 2.336 0.517 1.411
C 1.014 -0.468 -0.373 0.332 0.119 1.092
C 2.492 -0.057 -0.048 -0.246 0.778 -4.799
C 0.003 0.707 -0.258 5.641 -3.518 4.360
C -0.684 1.087 -1.265 -2.740 -0.838 -8.056
C -1.586 2.105 -1.260 -0.361 0.527 -1.297
C -1.665 2.867 -0.158 -1.934 1.228 2.140
C -0.968 2.510 0.970 2.583 -1.750 2.169
C -0.042 1.367 0.935 -2.958 3.962 0.328
H -0.155 -4.158 -0.067 0.491 -0.852 -0.135
H -1.935 -3.740 -0.122 -1.804 -0.745 -0.269
H -1.586 -1.539 0.503 1.370 -0.500 -0.258
H 1.353 -2.434 0.520 0.101 0.442 -0.050
H 0.777 -1.213 1.695 -0.526 -0.534 -1.723
H 0.941 -0.837 -1.387 0.131 -0.214 -0.264
H 2.600 0.332 0.889 0.111 1.082 2.524
H 2.788 0.780 -0.833 -0.453 -1.484 1.657
H 3.246 -0.847 -0.182 -0.622 -0.031 -0.004
H -0.583 0.514 -2.283 -0.120 0.934 2.057
H -2.200 2.364 -2.104 0.038 -0.201 -0.335
H -2.475 3.592 -0.054 0.518 0.173 -0.199
H -1.023 3.020 1.965 -0.230 -0.189 -1.282
H 0.536 1.233 1.818 0.424 -0.669 0.284

## C/N=C(/CCCO)C1CC1

Energy above the relaxed shape: 0.153 eV

25
positions, forces
C 0.084 2.615 0.171 0.014 0.003 0.014
N -0.484 1.275 0.196 -0.012 0.014 -0.002
C 0.265 0.263 -0.017 0.037 -0.021 -0.009
C -0.341 -1.119 0.001 -0.011 0.015 0.026
C -1.859 -1.226 -0.144 0.021 0.012 0.010
C -2.682 -0.888 1.095 -0.028 0.017 -0.012
O -2.912 0.490 1.279 0.002 -0.013 -0.004
C 1.725 0.367 -0.275 -0.040 -0.053 0.014
C 2.322 -0.277 -1.512 -2.673 -1.978 1.762
C 2.638 -0.830 -0.163 -0.019 -0.006 0.036
H -0.726 3.334 0.253 -0.008 0.004 0.000
H 0.627 2.812 -0.755 0.000 -0.002 0.004
H 0.764 2.774 1.010 -0.007 0.002 -0.009
H 0.129 -1.702 -0.795 0.003 -0.003 -0.010
H -0.030 -1.603 0.934 -0.004 0.003 -0.009
H -2.204 -0.609 -0.976 -0.002 0.000 0.000
H -2.076 -2.265 -0.404 -0.004 -0.015 -0.004
H -3.662 -1.359 1.007 0.007 -0.002 -0.001
H -2.193 -1.324 1.977 0.009 -0.004 0.008
H -2.118 0.941 0.939 0.003 0.003 0.003
H 2.171 1.310 0.002 0.005 0.003 -0.008
H 3.022 0.239 -1.991 2.748 2.029 -1.854
H 1.655 -0.841 -2.147 -0.031 -0.015 0.059
H 2.201 -1.777 0.111 0.001 0.010 0.003
H 3.621 -0.647 0.244 -0.009 0.000 -0.019

## CO/C(C[Si](C)(C)C)=N/Cc1cccs1

Energy above the relaxed shape: 4.646 eV

34
positions, forces
C 2.107 1.346 2.587 -1.029 -7.331 14.239
O 1.380 0.206 2.274 -2.408 -1.022 -1.638
C 0.150 0.455 1.645 -0.428 1.916 1.306
C -0.598 -0.757 1.278 0.818 -2.564 0.698
Si 0.538 -1.635 -0.177 -3.628 -2.580 3.634
C 1.362 -0.428 -1.101 -2.185 0.827 -5.278
C 1.699 -2.699 0.797 -1.046 -5.144 -2.069
C -0.757 -2.767 -1.062 0.248 6.227 -0.312
N -0.246 1.697 1.493 0.651 -2.368 0.045
C -1.592 1.929 0.858 4.716 5.941 1.376
C -1.411 2.057 -0.582 -0.932 -3.126 -1.855
C -2.039 1.114 -1.451 1.202 3.579 -0.356
C -1.740 1.442 -2.788 1.226 -0.303 -3.264
C -0.654 2.383 -2.959 -3.192 -2.309 1.844
S -0.231 2.951 -1.414 0.181 0.709 0.431
H 3.034 0.895 3.128 -1.153 1.173 -1.459
H 1.551 1.883 3.466 0.942 -0.432 -1.780
H 2.214 1.853 1.878 2.143 7.925 -10.400
H -1.626 -0.505 0.986 0.471 -0.252 -0.070
H -0.662 -1.585 2.169 0.324 2.106 -2.023
H 0.545 0.190 -1.762 1.993 -1.317 1.564
H 1.920 -1.036 -1.846 0.037 0.599 0.183
H 1.989 0.226 -0.629 1.558 1.625 1.269
H 2.309 -2.194 1.427 1.968 1.614 1.952
H 2.357 -3.355 0.081 -0.829 1.454 0.958
H 1.229 -3.604 1.400 0.379 2.112 -0.998
H -1.276 -3.387 -0.441 -1.592 -1.249 1.818
H -1.394 -1.910 -1.573 0.636 -2.013 0.962
H -0.337 -3.303 -1.800 1.478 -1.916 -2.744
H -1.709 3.049 1.254 -0.786 -2.386 -0.555
H -2.316 1.293 1.156 -2.490 -1.906 0.802
H -2.883 0.564 -1.176 -0.870 -1.027 0.523
H -2.235 0.930 -3.728 1.056 1.114 2.109
H -0.354 2.870 -3.837 0.539 0.325 -0.911

## COc1ccc([C@H]2CC[C@H]2Br)cc1

Energy above the relaxed shape: 5.885 eV

26
positions, forces
C -2.430 -2.982 2.284 3.127 6.606 -2.744
O -0.925 -3.057 1.641 -7.407 -6.379 6.077
C -0.544 -2.098 0.995 -0.997 5.675 -3.442
C 0.655 -2.297 0.516 5.962 2.429 -3.319
C 1.134 -1.131 -0.319 10.648 -14.080 3.072
C 0.567 -0.111 -0.557 -5.203 13.661 -4.925
C 1.253 1.094 -1.511 -2.799 -0.710 6.064
C 0.255 2.156 -2.000 3.903 1.431 -0.639
C 0.607 3.092 -0.683 2.867 2.961 -8.272
C 1.809 2.295 -0.498 1.171 -2.412 -0.873
Br 2.449 1.987 1.339 -0.331 -0.089 -0.601
C -0.734 0.135 -0.102 -1.375 -0.547 1.328
C -1.311 -0.893 0.639 1.252 -0.121 0.039
H -2.306 -1.969 2.862 -0.527 -2.020 -0.674
H -2.419 -3.752 2.913 -0.484 -3.245 1.986
H -3.221 -2.756 1.512 1.022 -1.156 0.704
H 1.370 -3.172 0.769 -1.672 1.680 -0.542
H 2.349 -1.276 -0.662 -3.441 0.418 0.695
H 1.899 0.536 -2.096 1.484 -0.328 -1.502
H -0.751 1.959 -2.202 -1.429 -0.599 -0.188
H 0.786 2.523 -2.942 -1.110 0.202 1.101
H 0.566 4.197 -1.043 0.680 -1.718 1.338
H -0.122 2.878 -0.139 -5.862 -1.419 5.390
H 2.656 2.648 -1.019 0.947 0.853 -0.250
H -1.236 1.126 -0.211 0.296 -1.271 -0.096
H -2.293 -0.800 1.024 -0.717 0.179 0.273

## CC#CCSSCC#N

Energy above the relaxed shape: 3.873 eV

16
positions, forces
C 0.699 1.886 -1.548 0.138 0.625 0.587
C 0.227 0.512 -1.383 1.465 4.117 -0.488
C -0.245 -0.563 -1.454 -1.460 -5.987 2.057
C -0.687 -1.993 -1.023 -4.895 4.428 -2.401
S -0.363 -2.746 0.467 0.817 -0.163 3.125
S -1.162 -1.483 2.045 1.456 -0.434 -1.855
C 0.263 -0.231 2.140 0.346 -5.546 1.252
C -0.082 0.985 1.813 -6.072 18.354 -2.101
N -0.498 2.319 1.740 3.708 -11.710 0.439
H 0.682 2.185 -2.616 -0.385 0.045 0.810
H 1.731 1.993 -1.227 0.299 -0.342 -0.101
H 0.189 2.575 -0.822 -0.064 -0.518 -1.140
H -0.481 -2.607 -1.846 0.661 -1.483 -0.776
H -1.915 -1.951 -1.071 2.789 0.072 -0.106
H 1.107 -0.486 1.555 0.761 -1.161 -0.732
H 0.567 -0.210 3.149 0.438 -0.298 1.428

## C#CC[C@H]1C(=O)OC[C@H]1c1ccc(C#N)cc1

Energy above the relaxed shape: 2.251 eV

28
positions, forces
C -1.294 1.208 -3.321 1.211 -1.331 0.823
C -0.471 0.491 -2.791 0.636 0.878 -0.078
C 0.664 -0.178 -2.131 -0.273 -0.899 1.680
C 0.121 -1.432 -1.363 -0.147 0.826 -2.720
C 1.184 -2.327 -0.823 -0.597 0.096 0.355
O 2.272 -2.466 -1.252 1.039 -0.566 0.093
O 0.638 -3.000 0.274 5.918 -0.859 -1.577
C -0.550 -2.554 0.474 -8.056 1.349 3.813
C -0.811 -1.181 -0.242 1.399 -1.407 1.854
C -0.447 -0.057 0.638 0.695 3.244 0.517
C 0.673 -0.073 1.521 -0.824 -7.640 -2.820
C 1.093 0.874 2.269 0.029 7.758 2.178
C 0.412 2.165 2.128 -1.339 0.190 -0.585
C 0.828 3.351 2.855 1.738 3.375 2.836
N 1.204 4.312 3.506 -1.734 -4.306 -3.018
C -0.734 2.319 1.261 1.748 0.002 0.773
C -1.083 1.210 0.488 0.864 -1.260 1.128
H -2.022 1.727 -3.839 -0.905 0.661 -0.554
H 1.192 0.428 -1.346 -0.662 -0.026 -0.975
H 1.426 -0.550 -2.800 0.061 0.177 -0.504
H -0.423 -2.047 -2.128 0.383 0.269 0.563
H -0.823 -2.399 1.688 0.857 -0.680 -3.132
H -1.297 -3.279 0.041 0.310 0.522 0.669
H -1.812 -1.075 -0.519 -1.512 -0.038 -0.575
H 1.208 -1.095 1.621 -0.813 1.715 -0.214
H 1.934 0.999 2.915 0.509 -1.037 0.244
H -1.246 3.306 1.146 0.595 -1.100 0.198
H -1.866 1.298 -0.196 -1.124 0.087 -0.970